Calculated positions (bohr) and forces (hartree/bohr, ±0.00018), one bond to hydrogen stretched or pressed. Atoms in the order of the SMILES, hydrogens last

molecule                                 bond     relaxed length (bohr)  length (bohr)  force on H, away from its neighbour (hartree/bohr)  energy above the relaxed shape (hartree)
C#C[C@@H]1CCC=C1c1ccc(N)cc1              C13–H26  2.047                  2.252          -0.0539                                             0.0062
COC(=O)C/C=C\C(C)(C)C                    C5–H15   2.065                  2.270          -0.0504                                             0.0058
C=C(C)[C@@H]1C(=O)NC(=O)[C@@H]1c1ccncc1  C4–H22   2.056                  2.260          -0.0512                                             0.0058
NC(=O)[C@@H](CO)CC1CC1                   C9–H21   2.043                  1.797          0.1288                                              0.0138
C=CCCCl                                  C3–H10   2.061                  1.896          0.0716                                              0.0054
C=C[C@@H]([SiH3])OC(C)=O                 C2–H11   2.047                  1.882          0.0760                                              0.0058

## C#C[C@@H]1CCC=C1c1ccc(N)cc1

27
positions, forces
C -3.092 0.910 -5.877 -0.0002 -0.0003 -0.0005
C -2.437 1.922 -3.943 0.0002 0.0003 0.0006
C -1.596 3.171 -1.616 -0.0003 0.0000 0.0004
C -0.531 5.839 -2.122 0.0003 0.0000 -0.0002
C 2.320 5.441 -2.467 -0.0003 0.0002 0.0000
C 2.793 3.075 -0.973 0.0004 -0.0001 0.0000
C 0.661 1.801 -0.462 0.0003 0.0000 0.0000
C 0.390 -0.598 0.892 -0.0014 -0.0006 -0.0001
C -1.902 -1.910 0.900 0.0008 0.0002 0.0001
C -2.170 -4.191 2.170 0.0000 0.0005 -0.0003
C -0.144 -5.241 3.483 0.0018 -0.0017 0.0019
N -0.429 -7.473 4.861 0.0003 0.0004 -0.0001
C 2.155 -3.935 3.502 0.0382 -0.0188 0.0251
C 2.407 -1.666 2.232 0.0027 -0.0002 0.0011
H -3.671 0.009 -7.573 0.0000 0.0000 -0.0001
H -3.188 3.243 -0.306 0.0001 0.0000 -0.0001
H -1.440 6.747 -3.726 -0.0001 0.0001 -0.0001
H -0.857 6.990 -0.447 0.0000 0.0000 0.0001
H 3.420 7.050 -1.800 0.0000 0.0000 0.0000
H 2.810 5.150 -4.454 0.0000 0.0000 0.0001
H 4.671 2.444 -0.473 -0.0002 0.0000 0.0000
H -3.501 -1.170 -0.132 -0.0004 0.0001 -0.0002
H -3.969 -5.165 2.142 0.0002 0.0000 0.0001
H -1.827 -8.600 4.238 -0.0004 -0.0003 -0.0002
H 1.185 -8.448 5.107 0.0000 0.0003 0.0000
H 3.900 -4.784 4.644 -0.0419 0.0202 -0.0273
H 4.202 -0.691 2.301 -0.0001 0.0000 0.0000

## COC(=O)C/C=C\C(C)(C)C

27
positions, forces
C -0.895 -5.761 -5.889 -0.0002 0.0006 0.0001
O -2.028 -4.364 -3.866 0.0007 -0.0006 -0.0006
C -1.406 -1.904 -3.813 -0.0025 -0.0007 -0.0001
O -0.047 -0.917 -5.348 -0.0002 0.0001 0.0008
C -2.609 -0.583 -1.590 -0.0440 -0.0058 -0.0027
C -1.703 -1.673 0.872 -0.0024 -0.0010 -0.0007
C -0.195 -0.587 2.582 0.0003 0.0011 0.0001
C 1.021 2.013 2.567 -0.0001 -0.0002 0.0002
C -0.986 4.098 2.668 0.0001 -0.0001 0.0004
C 2.727 2.368 0.256 -0.0001 -0.0003 -0.0001
C 2.661 2.233 4.938 0.0000 0.0002 0.0002
H -1.497 -7.700 -5.624 -0.0001 -0.0001 0.0001
H -1.541 -5.041 -7.701 0.0001 0.0000 0.0001
H 1.151 -5.613 -5.799 0.0000 -0.0001 0.0001
H -4.855 -0.869 -1.751 0.0499 0.0065 0.0032
H -2.191 1.411 -1.776 -0.0018 0.0002 -0.0001
H -2.350 -3.577 1.253 0.0003 0.0001 -0.0001
H 0.227 -1.723 4.238 0.0000 -0.0002 -0.0001
H -2.189 3.865 4.325 0.0001 0.0001 -0.0003
H -0.074 5.944 2.786 0.0000 0.0000 0.0000
H -2.193 4.096 1.004 -0.0002 0.0001 -0.0001
H 4.195 0.923 0.218 -0.0001 0.0000 -0.0001
H 3.645 4.212 0.344 0.0001 0.0001 0.0000
H 1.695 2.252 -1.519 0.0000 0.0000 -0.0001
H 1.520 2.040 6.644 0.0001 -0.0001 -0.0002
H 3.600 4.067 4.998 -0.0001 -0.0001 0.0000
H 4.111 0.767 4.963 0.0000 0.0001 0.0000

## C=C(C)[C@@H]1C(=O)NC(=O)[C@@H]1c1ccncc1

28
positions, forces
C -0.943 4.988 0.315 -0.0002 0.0005 -0.0008
C 0.726 3.119 0.056 -0.0015 0.0007 0.0025
C 2.073 2.607 -2.384 0.0001 -0.0008 0.0000
C 1.346 1.442 2.279 -0.0193 0.0172 0.0378
C 4.205 1.382 2.671 -0.0008 0.0019 0.0021
O 5.539 3.083 3.372 0.0001 -0.0004 -0.0004
N 5.041 -0.998 1.984 -0.0004 -0.0001 -0.0002
C 3.151 -2.691 1.362 -0.0001 -0.0005 -0.0002
O 3.503 -4.814 0.618 0.0000 0.0006 0.0002
C 0.647 -1.394 1.943 -0.0007 0.0000 0.0011
C -1.530 -1.969 0.202 -0.0002 0.0002 0.0001
C -3.925 -1.080 0.841 -0.0001 -0.0003 -0.0002
C -5.948 -1.571 -0.754 0.0001 0.0005 0.0005
N -5.750 -2.867 -2.911 0.0001 -0.0003 -0.0003
C -3.454 -3.720 -3.503 -0.0003 0.0002 0.0003
C -1.308 -3.334 -2.032 0.0000 0.0003 0.0002
H -1.415 6.201 -1.261 0.0001 -0.0001 0.0003
H -1.871 5.350 2.099 0.0001 -0.0001 -0.0002
H 4.107 2.872 -2.169 0.0003 0.0001 0.0001
H 1.761 0.672 -3.027 0.0001 0.0002 0.0000
H 1.411 3.880 -3.853 -0.0001 0.0001 -0.0001
H 0.397 2.311 4.137 0.0220 -0.0194 -0.0420
H 6.885 -1.471 1.949 0.0002 0.0000 0.0001
H 0.139 -2.115 3.815 0.0002 0.0000 -0.0004
H -4.222 -0.008 2.557 0.0001 -0.0001 -0.0001
H -7.818 -0.890 -0.281 0.0001 -0.0001 -0.0001
H -3.311 -4.780 -5.245 0.0000 -0.0001 -0.0003
H 0.478 -4.126 -2.615 0.0002 -0.0002 -0.0001

## NC(=O)[C@@H](CO)CC1CC1

23
positions, forces
N -1.082 5.974 0.687 -0.0007 0.0005 0.0001
C 0.754 4.205 0.472 0.0005 -0.0005 0.0000
O 2.873 4.553 1.328 0.0001 0.0001 0.0001
C 0.013 1.765 -0.833 -0.0002 0.0004 -0.0003
C 2.259 0.763 -2.353 -0.0002 0.0003 0.0001
O 4.282 -0.016 -0.802 0.0001 0.0001 0.0002
C -0.922 -0.121 1.164 -0.0001 -0.0008 0.0006
C -1.879 -2.552 0.042 -0.0005 -0.0007 -0.0016
C -1.945 -4.878 1.671 -0.0432 -0.0116 -0.1162
C -0.061 -4.681 -0.447 -0.0014 0.0003 -0.0009
H -2.830 5.673 0.029 0.0001 0.0000 0.0001
H -0.712 7.553 1.672 0.0000 -0.0002 -0.0002
H -1.529 2.153 -2.157 0.0002 -0.0001 0.0001
H 1.666 -0.880 -3.435 0.0000 -0.0003 -0.0001
H 2.871 2.222 -3.687 0.0001 0.0000 0.0001
H 4.671 1.432 0.241 0.0000 -0.0002 -0.0001
H 0.635 -0.534 2.453 -0.0001 0.0002 -0.0001
H -2.418 0.765 2.282 0.0002 0.0001 0.0000
H -3.419 -2.351 -1.294 0.0004 0.0000 -0.0001
H -3.508 -6.167 1.447 -0.0004 0.0002 -0.0018
H -1.330 -4.715 3.352 0.0446 0.0119 0.1202
H 1.892 -4.342 0.036 0.0003 -0.0001 0.0003
H -0.366 -5.846 -2.093 0.0002 0.0002 -0.0002

## C=CCCCl

12
positions, forces
C 3.015 -2.128 0.991 -0.0002 -0.0004 -0.0003
C 1.643 -0.020 1.032 0.0005 0.0022 0.0002
C -1.164 0.053 0.674 0.0237 0.0626 0.0051
C -1.840 1.513 -1.700 0.0011 0.0014 0.0000
Cl -5.188 1.702 -2.096 -0.0003 -0.0001 0.0001
H 5.040 -2.089 1.246 0.0001 0.0000 0.0001
H 2.137 -3.953 0.709 0.0000 -0.0003 0.0000
H 2.581 1.781 1.319 0.0002 -0.0002 0.0001
H -2.072 0.962 2.288 0.0008 0.0013 -0.0002
H -1.853 -1.709 0.549 -0.0258 -0.0666 -0.0049
H -1.093 0.596 -3.378 -0.0001 0.0000 0.0002
H -1.146 3.444 -1.621 -0.0001 0.0000 -0.0004

## C=C[C@@H]([SiH3])OC(C)=O

18
positions, forces
C -4.501 2.911 1.324 -0.0007 -0.0017 0.0015
C -2.404 2.035 0.239 -0.0351 -0.0394 0.0503
C -1.349 -0.530 0.758 -0.0011 -0.0010 0.0008
Si -1.878 -2.725 -2.058 0.0000 0.0001 0.0005
O 1.265 -0.342 1.602 0.0003 0.0002 0.0000
C 2.995 -0.099 -0.219 0.0002 -0.0002 0.0011
C 5.612 0.111 0.837 -0.0002 0.0006 -0.0005
O 2.464 -0.094 -2.442 -0.0001 0.0001 -0.0007
H -5.276 4.731 0.822 0.0001 0.0001 -0.0001
H -5.506 1.813 2.728 -0.0001 0.0005 -0.0003
H -1.503 3.058 -1.058 0.0364 0.0414 -0.0523
H -2.309 -1.347 2.385 0.0002 -0.0002 -0.0002
H 0.028 -4.754 -2.115 0.0000 -0.0001 -0.0001
H -4.367 -3.893 -1.525 0.0000 0.0000 0.0000
H -2.076 -1.381 -4.476 -0.0001 0.0001 -0.0002
H 5.650 1.462 2.383 0.0000 -0.0002 -0.0001
H 6.900 0.676 -0.652 0.0001 -0.0001 0.0001
H 6.179 -1.720 1.581 0.0000 -0.0003 0.0002